Electron affinities of radicals, calculated (gas phase, 298.15 K, ±2 kJ/mol)

| radical | anion | electron affinity (kJ/mol) |
| --- | --- | --- |
| CC(CBr)CC[NH] | CC(CBr)CC[NH-] | 100 |
| [S]N1CCC(Br)CC1 | [S-]N1CCC(Br)CC1 | 157 |
| [O]CC(O)CC1CCC1 | [O-]CC(O)CC1CCC1 | 238 |
| [O]C(CO)CC1CCC1 | [O-]C(CO)CC1CCC1 | 246 |
| [CH2]C(=O)c1cncc(C=O)c1 | [CH2-]C(=O)c1cncc(C=O)c1 | 249 |
| Cn1ccc(C([NH])=O)n1 | Cn1ccc(C([NH-])=O)n1 | 267 |
| [O]C(O)CCl | [O-]C(O)CCl | 279 |
| COC(CCCl)(OC)B([O])O | COC(CCCl)(OC)B([O-])O | 316 |
| [NH]C(=O)c1ccncc1-c1ccccc1 | [NH-]C(=O)c1ccncc1-c1ccccc1 | 320 |